Computed positions (Å), a relaxed molecule. Atoms in the order of the SMILES, hydrogens last

COC[C@](O)(C#N)Cc1ccc(Cl)cc1:

Bonds of each atom but hydrogen, with their lengths:
C1: O2 1.413, H16 1.094, H17 1.084, H18 1.093
O2: C1 1.413, C3 1.405
C3: O2 1.405, C4 1.523, H19 1.094, H20 1.096
C4: C3 1.523, O5 1.409, C6 1.486, C8 1.533
O5: C4 1.409, H21 0.964
C6: C4 1.486, N7 1.157
N7: C6 1.157
C8: C4 1.533, C9 1.503, H22 1.090, H23 1.089
C9: C8 1.503, C10 1.395, C15 1.396
C10: C9 1.395, C11 1.389, H24 1.082
C11: C10 1.389, C12 1.388, H25 1.081
C12: C11 1.388, Cl13 1.730, C14 1.388
Cl13: C12 1.730
C14: C12 1.388, C15 1.389, H26 1.080
C15: C9 1.396, C14 1.389, H27 1.082

Triple bond: C6#N7
Aromatic bonds: C9:C10, C9:C15, C10:C11, C11:C12, C12:C14, C14:C15

Angles: C1–O2–C3 112°, O2–C3–C4 106°, C3–C4–O5 110°, C3–C4–C6 109°, C3–C4–C8 112°, O5–C4–C6 110°, O5–C4–C8 106°, C6–C4–C8 110°, C4–C6–N7 179°, C4–C8–C9 114°, C8–C9–C10 120°, C8–C9–C15 121°, C10–C9–C15 118°, C9–C10–C11 121°, C10–C11–C12 119°, C11–C12–Cl13 120°, C11–C12–C14 121°, Cl13–C12–C14 120°, C12–C14–C15 119°, C9–C15–C14 121°

atom x y z
C1 1.870 -3.135 0.949
O2 0.574 -2.610 1.152
C3 0.519 -1.228 0.906
C4 -0.927 -0.806 1.134
O5 -1.360 -1.244 2.401
C6 -1.775 -1.415 0.076
N7 -2.447 -1.864 -0.752
C8 -1.095 0.718 1.123
C9 -0.597 1.385 -0.129
C10 0.674 1.958 -0.166
C11 1.162 2.554 -1.322
C12 0.364 2.578 -2.457
Cl13 0.959 3.319 -3.903
C14 -0.908 2.022 -2.447
C15 -1.382 1.432 -1.282
H16 2.594 -2.653 1.612
H17 1.826 -4.195 1.171
H18 2.187 -2.993 -0.087
H19 0.832 -0.994 -0.116
H20 1.156 -0.682 1.611
H21 -1.070 -2.159 2.490
H22 -0.552 1.086 1.993
H23 -2.152 0.926 1.283
H24 1.292 1.947 0.722
H25 2.146 3.000 -1.346
H26 -1.518 2.055 -3.338
H27 -2.372 0.996 -1.275